# Bond strengths, calculated (gas phase, 298.15 K, machine-learned potential, ±0.5 kcal/mol)

## O=C(S)C1CC1

bond: radicals formed | bond dissociation enthalpy (kcal/mol)
C-S: O=[C]C1CC1 + [SH] | 75.1
C-C: O=[C]S + [CH]1CC1 | 93.2
S-H: O=C([S])C1CC1 + [H] | 88.7
C-H: O=C(S)[C]1CC1 + [H] | 106.7
C-H: O=C(S)C1[CH]C1 + [H] | 109.6

## C=CC(CCl)CC(C=C)c1cccs1

C-C: [CH]=C + C=CC(C[CH]CCl)c1cccs1 | 98.5
C-C: C=C[CH]CC(C=C)c1cccs1 + [CH2]Cl | 75.1
C-Cl: [CH2]C(C=C)CC(C=C)c1cccs1 + [Cl] | 85.5
C-C: C=C[CH]CCl + [CH2]C(C=C)c1cccs1 | 77.0
C-C: [CH2]C(C=C)CCl + C=C[CH]c1cccs1 | 68.6
C-C: C=CC(CCl)C[CH]c1cccs1 + [CH]=C | 85.3
C-C: C=C[CH]CC(C=C)CCl + [c]1cccs1 | 93.2
C-H: [CH]=CC(CCl)CC(C=C)c1cccs1 + [H] | 111.5
C-H: C=[C]C(CCl)CC(C=C)c1cccs1 + [H] | 108.1
C-H: C=C[C](CCl)CC(C=C)c1cccs1 + [H] | 84.4
C-H: C=CC([CH]Cl)CC(C=C)c1cccs1 + [H] | 97.9
C-H: C=CC([CH]C(C=C)c1cccs1)CCl + [H] | 100.0
C-H: C=C[C](CC(C=C)CCl)c1cccs1 + [H] | 77.7
C-H: C=[C]C(CC(C=C)CCl)c1cccs1 + [H] | 107.9
C-H: [CH]=CC(CC(C=C)CCl)c1cccs1 + [H] | 111.6
C-H: C=CC(CCl)CC(C=C)c1[c]ccs1 + [H] | 115.4
C-H: C=CC(CCl)CC(C=C)c1c[c]cs1 + [H] | 115.2
C-H: C=CC(CCl)CC(C=C)c1cc[c]s1 + [H] | 117.6